Conformers of O=CCO[C@H]1C[C@@](Cl)(NC(=O)[C@@H](Cl)CNO)c2[nH]nnc2N1 (computed, gas phase, atoms numbered as in the SMILES, hydrogens last, machine-learned potential, ±0.1 kcal/mol)

conformer: shape, relative energy (kcal/mol)
1: O1-C2-C3-O4 -10°; C2-C3-O4-C5 96°; C3-O4-C5-C6 -64°; C6-C7-N9-C10 177°; C7-N9-C10-O11 -10°; hydrogen bond N15-H···O11 2.20 Å; hydrogen bond N18-H···O11 2.01 Å, 0.00
2: O1-C2-C3-O4 -10°; C2-C3-O4-C5 96°; C3-O4-C5-C6 -64°; C6-C7-N9-C10 176°; C7-N9-C10-O11 -11°; hydrogen bond N18-H···O11 2.00 Å, 1.27
3: O1-C2-C3-O4 160°; C2-C3-O4-C5 -74°; C3-O4-C5-C6 164°; C6-C7-N9-C10 176°; C7-N9-C10-O11 -9°; hydrogen bond N18-H···O11 2.01 Å, 1.53
4: O1-C2-C3-O4 -166°; C2-C3-O4-C5 75°; C3-O4-C5-C6 88°; C6-C7-N9-C10 177°; C7-N9-C10-O11 -9°; hydrogen bond N18-H···O11 2.01 Å, 1.55
5: O1-C2-C3-O4 179°; C2-C3-O4-C5 -168°; C3-O4-C5-C6 174°; C6-C7-N9-C10 176°; C7-N9-C10-O11 -10°; hydrogen bond N18-H···O11 2.00 Å, 3.23